**Computed isomers (isolated molecules, 298.15 K)**

C9H13FN4O5S (±0.3 kcal/mol)

isomer: relative enthalpy (kcal/mol)
- CS[C@@](F)(C[C@@H](O)N(C)C)C(=O)c1onnc1[N+](=O)[O-]: 0.0
- CS[C@@](F)(C[C@H](O)N(C)C)C(=O)c1onnc1[N+](=O)[O-]: 1.3

C13H18BrN3O5S2 (±0.3 kcal/mol)

- COC(=O)CSc1cc(C(=O)N[C@@H]2CC[C@](Br)(N(C)CO)S2)no1: 0.0
- COC(=O)CSc1cc(C(=O)N[C@@H]2CC[C@@](Br)(N(C)CO)S2)no1: 1.0

C8H10O6 (±0.2 kcal/mol)

- COC(=O)CC(=O)/C=C(/O)C(=O)OC: 9.7
- COC(=O)CC(=O)/C=C(\O)C(=O)OC: 0.0

C11H17BrO (±0.6 kcal/mol)

- CC(C)(C)[C@@H](Br)CCc1ccco1: 0.0
- CC(C)c1oc(Br)cc1C(C)(C)C: 4.2

C12H14N2O4S (±0.8 kcal/mol)

- CC(C)c1c[nH]c(S(=O)(=O)CC(=O)c2cnoc2)c1: 17.9
- CO[C@@H](NO)c1cccc([C@H](O)c2cnoc2S)c1: 54.8
- C=C[C@@]1(OCC(N)=O)C[C@@H]1C(=O)Oc1cnsc1C: 0.0

C11H16N4OS2 (±0.3 kcal/mol)

- NC(=O)[C@@H]1C[C@]2(CCc3ncn[nH]3)SCSC[C@H]12: 2.1
- NC(=O)[C@@H]1C[C@@]2(CCc3ncn[nH]3)SCSC[C@@H]12: 0.0
- NC(=O)[C@@H]1C[C@@]2(CCc3ncn[nH]3)SCSC[C@H]12: 8.7
- NC(=O)[C@@H]1C[C@]2(CCc3ncn[nH]3)SCSC[C@@H]12: 8.0

C16H26F2N4 (±0.3 kcal/mol)

- NN[C@@H]1CC[C@@H]2[C@@H](C1)[C@@H](C#C[C@H]1CCCN1)CN[C@H]2C(F)F: 6.8
- NN[C@@H]1CC[C@@H]2[C@@H](C1)[C@H](C#C[C@@H]1CCCN1)CN[C@H]2C(F)F: 0.0
- NN[C@@H]1CC[C@@H]2[C@@H](C1)[C@@H](C#C[C@H]1CCCN1)CN[C@@H]2C(F)F: 3.0
- NN[C@@H]1CC[C@@H]2[C@@H](C1)[C@@H](C#C[C@@H]1CCCN1)CN[C@H]2C(F)F: 6.8

C15H21NS (±0.3 kcal/mol)

- C=C[C@@H](S/C=C\C(C)(C)C)c1ccc(N)cc1: 2.2
- C=C[C@@H](S/C=C/C(C)(C)C)c1ccc(N)cc1: 0.0